# Electron affinities of radicals, computed (isolated molecules, 298.15 K, from a machine-learned potential, ±2 kJ/mol)

radical,anion,electron affinity (kJ/mol)
[CH2]C(=O)C(C)CCCc1ccccc1,[CH2-]C(=O)C(C)CCCc1ccccc1,201
C[C](CCCc1ccccc1)C(C)=O,CC(=O)[C-](C)CCCc1ccccc1,153
[CH2]S(=O)(=O)c1cocc1C(C)(C)C,[CH2-]S(=O)(=O)c1cocc1C(C)(C)C,235